Molecules relaxed and distorted: calculated positions (Å); atoms in the order of the SMILES, hydrogens last

[N-]=[N+]=NC(=O)Cc1ccc(Cl)cc1

Relaxed:
atom x y z
N1 2.648 -3.406 -1.844
N2 1.726 -2.967 -1.379
N3 0.647 -2.492 -0.956
C4 0.746 -2.086 0.405
O5 1.736 -2.225 1.077
C6 -0.524 -1.419 0.867
C7 -0.513 0.029 0.440
C8 0.281 0.951 1.123
C9 0.326 2.280 0.727
C10 -0.428 2.686 -0.366
Cl11 -0.380 4.343 -0.865
C12 -1.220 1.787 -1.065
C13 -1.255 0.458 -0.657
H14 -1.380 -1.932 0.433
H15 -0.558 -1.501 1.950
H16 0.871 0.624 1.969
H17 0.937 2.997 1.255
H18 -1.797 2.122 -1.913
H19 -1.865 -0.250 -1.201

0.544 eV higher:
atom x y z
N1 2.692 -3.355 -1.840
N2 1.746 -3.000 -1.398
N3 0.682 -2.506 -0.973
C4 0.690 -2.135 0.415
O5 1.734 -2.234 1.080
C6 -0.533 -1.411 0.899
C7 -0.505 0.033 0.487
C8 0.268 0.903 1.100
C9 0.320 2.282 0.740
C10 -0.447 2.645 -0.407
Cl11 -0.396 4.293 -0.879
C12 -1.243 1.746 -1.083
C13 -1.237 0.470 -0.668
H14 -1.401 -1.947 0.445
H15 -0.586 -1.522 1.978
H16 0.847 0.643 1.982
H17 0.958 2.971 1.243
H18 -1.798 2.108 -1.922
H19 -1.848 -0.250 -1.228

CC(=O)C[C@H](Cl)C1CCC1

0.477 eV higher:
atom x y z
C1 -2.836 2.303 0.954
C2 -1.526 2.123 0.262
O3 -1.131 2.844 -0.608
C4 -0.679 0.910 0.712
C5 -0.382 -0.018 -0.433
Cl6 -1.956 -0.796 -1.025
C7 0.584 -1.074 -0.092
C8 2.000 -0.665 0.176
C9 2.541 -1.935 -0.518
C10 1.100 -2.027 -1.230
H11 -2.642 2.433 1.983
H12 -3.462 1.468 0.787
H13 -3.303 3.238 0.488
H14 0.272 1.321 1.116
H15 -1.146 0.410 1.550
H16 -0.023 0.565 -1.270
H17 0.175 -1.672 0.777
H18 2.339 0.231 -0.415
H19 2.380 -0.510 1.167
H20 2.678 -2.775 0.171
H21 3.391 -1.873 -1.229
H22 1.109 -1.544 -2.141
H23 0.656 -2.974 -1.289

Relaxed:
atom x y z
C1 -2.847 2.324 0.938
C2 -1.522 2.112 0.265
O3 -1.116 2.829 -0.621
C4 -0.686 0.930 0.725
C5 -0.389 -0.011 -0.428
Cl6 -1.932 -0.768 -0.980
C7 0.595 -1.092 -0.072
C8 2.060 -0.650 0.173
C9 2.512 -1.940 -0.547
C10 1.110 -2.022 -1.189
H11 -2.705 2.421 2.015
H12 -3.467 1.442 0.772
H13 -3.336 3.208 0.541
H14 0.267 1.328 1.087
H15 -1.166 0.386 1.537
H16 -0.035 0.565 -1.281
H17 0.219 -1.674 0.772
H18 2.296 0.236 -0.417
H19 2.380 -0.491 1.200
H20 2.671 -2.751 0.163
H21 3.371 -1.872 -1.209
H22 1.083 -1.511 -2.152
H23 0.642 -2.997 -1.291